## Isomers, computed (gas phase, 298.15 K, machine-learned potential, ±0.3 kcal/mol)

### C7H12SSi

| isomer | relative enthalpy (kcal/mol) |
| --- | --- |
| 2-trimethylsilylthiophene (C[Si](C)(C)c1cccs1) | 0.0 |
| C[Si](C)(C)c1ccsc1 | 2.0 |
| CC[SiH2]Cc1cccs1 | 25.7 |

### C11H13NO

| isomer | relative enthalpy (kcal/mol) |
| --- | --- |
| CO/C=C/C=N\c1ccc(C)cc1 | 0.0 |
| CO/C=C\C=N\c1ccc(C)cc1 | 0.5 |
| CO/C=C\C=N/c1ccc(C)cc1 | 2.9 |

### C15H24N2O6S

| isomer | relative enthalpy (kcal/mol) |
| --- | --- |
| CC(=O)[C@@H](NO)OC(=O)[C@@]12CSC[C@@H]1[C@@H]([N+](=O)[O-])C[C@@H](C(C)C)C2 | 0.0 |
| CC(=O)[C@@H](NO)OC(=O)[C@]12CSC[C@@H]1[C@@H]([N+](=O)[O-])C[C@@H](C(C)C)C2 | 0.0 |
| CC(=O)[C@@H](NO)OC(=O)[C@@]12CSC[C@H]1[C@@H]([N+](=O)[O-])C[C@H](C(C)C)C2 | 1.7 |
| CC(=O)[C@@H](NO)OC(=O)[C@@]12CSC[C@@H]1[C@@H]([N+](=O)[O-])C[C@H](C(C)C)C2 | 4.6 |